## Geometry and vibrations of CN(C(=O)O)[C@H]1O[C@@H](Br)S[C@]2(S(C)(=O)=O)N[C@H]12, C7H11BrN2O5S2 (computed, gas phase, Å, at the energy minimum)

28
C7H11BrN2O5S2
O 0.307 -1.561 3.899
N -1.182 -1.889 0.716
S 1.598 -1.915 1.108
C -0.625 0.752 -3.247
H 0.270 1.539 2.256
C -0.038 -1.236 1.333
N -0.546 0.796 -1.788
C -0.807 -0.535 0.280
S -0.286 -0.623 2.995
H 0.362 0.634 -3.695
O -1.688 -0.318 3.084
C 0.635 0.874 3.033
H 1.683 0.633 2.882
H -0.757 -1.234 -1.722
Br 3.293 -2.295 -1.344
O 0.148 2.026 0.016
H -1.983 -1.844 1.342
H 0.474 1.287 4.027
H 0.026 3.765 -1.412
H -1.435 0.283 0.601
C -0.169 1.944 -1.149
C -0.269 -0.449 -1.139
H -1.081 1.662 -3.615
C 1.524 -1.885 -0.702
O 1.147 -0.653 -1.213
H -1.248 -0.093 -3.527
O -0.223 3.015 -1.964
H 0.869 -2.682 -1.054

Harmonic vibrations (cm^-1): 37, 52, 60, 72, 89, 104, 112, 121, 168, 179, 194, 215, 218, 249, 271, 308, 321, 364, 372, 385, 418, 423, 488, 514, 530, 563, 566, 592, 641, 676, 742, 779, 790, 795, 841, 872, 889, 927, 986, 992, 1011, 1032, 1078, 1086, 1123, 1155, 1175, 1178, 1185, 1205, 1229, 1243, 1290, 1315, 1336, 1361, 1373, 1375, 1396, 1445, 1453, 1457, 1467, 1497, 1505, 1536, 1794, 3041, 3054, 3063, 3074, 3132, 3169, 3187, 3188, 3196, 3470, 3806
Zero-point energy: 530 kJ/mol
Entropy at 298.15 K (vibrations below 60 cm^-1 counted as 60): 574.1 J/(mol K)
Rotational constants (GHz): 0.342, 0.271, 0.176